Calculated positions (Å) and forces (meV/Å, ±9), distorted molecules. Atoms in the order of the SMILES, hydrogens last

C=C[C@H](O)N/C=C\c1ccc(C)cc1

Energy above the relaxed shape: 736 meV

atom  x (Å)   y (Å)   z (Å)   Fx (meV/Å)  Fy (meV/Å)  Fz (meV/Å)
C1    -2.033  -1.591  -3.855  147         131         -981
C2    -1.006  -2.126  -3.190  -3286       893         2256
C3    -1.141  -2.505  -1.712  2776        -1539       -1251
O4    -2.409  -2.311  -1.270  -1174       848         -1425
N5    -0.070  -1.853  -0.941  -1105       2415        -1453
C6    0.130   -2.243  0.357   -1087       -3707       -2214
C7    0.469   -1.545  1.378   1163        3011        2814
C8    0.678   -0.068  1.424   116         104         166
C9    1.291   0.664   0.377   -592        -2806       -214
C10   1.438   2.018   0.435   1001        611         -1266
C11   1.107   2.737   1.523   -1863       286         2550
C12   1.230   4.243   1.619   977         -956        1088
C13   0.504   2.009   2.599   69          1334        694
C14   0.284   0.648   2.592   1150        305         -2287
H15   -1.916  -1.284  -4.907  -5          -227        645
H16   -3.021  -1.449  -3.431  277         -111        151
H17   -0.077  -2.216  -3.588  2527        -387        -1134
H18   -0.840  -3.580  -1.672  -401        293         170
H19   -2.425  -2.483  -0.362  -181        -394        2070
H20   -0.214  -0.816  -1.023  410         -1243       148
H21   0.017   -3.343  0.484   66          760         -77
H22   0.617   -2.060  2.309   -12         -129        243
H23   1.639   0.079   -0.502  -217        668         669
H24   1.882   2.548   -0.384  193         42          -491
H25   2.048   4.489   2.320   -410        -41         -94
H26   0.331   4.726   1.973   -245        27          -47
H27   1.547   4.634   0.689   37          539         -1071
H28   0.201   2.579   3.496   191         -296        -536
H29   -0.134  0.134   3.408   -521        -434        878

CC[C@H](O)[C@@H](O)P(C)C

Energy above the relaxed shape: 309 meV

atom  x (Å)   y (Å)   z (Å)   Fx (meV/Å)  Fy (meV/Å)  Fz (meV/Å)
C1    -1.547  1.926   2.387   32          5           -130
C2    -1.330  0.594   1.685   -1050       -369        237
C3    -0.601  0.685   0.395   4722        2285        1008
O4    -1.239  1.568   -0.476  -1059       157         -491
C5    -0.243  -0.607  -0.266  -582        -516        -243
O6    -1.454  -1.161  -0.749  -220        -506        -334
P7    0.954   -0.395  -1.682  42          142         51
C8    2.522   -0.282  -0.729  -16         19          0
C9    1.047   -2.142  -2.219  -24         -15         20
H10   -2.054  2.629   1.730   2           -2          16
H11   -2.153  1.798   3.283   16          -29         -23
H12   -0.597  2.368   2.686   31          6           -17
H13   -0.814  -0.103  2.347   57          -3          -120
H14   -2.286  0.138   1.425   -260        -45         341
H15   0.452   1.204   0.669   -1746       -1011       -386
H16   -0.696  1.706   -1.259  81          -125        90
H17   0.173   -1.319  0.453   -16         84          36
H18   -1.978  -0.414  -1.061  2           -58         -40
H19   2.603   -1.079  0.012   -3          -3          2
H20   3.361   -0.358  -1.419  23          -12         -23
H21   2.595   0.682   -0.227  -16         -13         -6
H22   0.085   -2.440  -2.631  -7          -1          0
H23   1.805   -2.241  -2.996  -10         9           14
H24   1.297   -2.803  -1.388  1           -2          -2